Conformers of C(=N\c1ncns1)/[C@@H]1CCCCN1 (computed, gas phase, atoms numbered as in the SMILES, hydrogens last, ±0.004 eV)

conformer  shape                                                                ΔE (eV)
1          C1-N2-C3-N4 -15°; N2-C1-C8-C9 106°; C1 on C8 equatorial              0.000
2          C1-N2-C3-N4 -1°; N2-C1-C8-C9 -6°; C1 on C8 equatorial                0.010
3          C1-N2-C3-N4 11°; N2-C1-C8-C9 126°                                    0.181
4          C1-N2-C3-N4 -21°; N2-C1-C8-C9 127°                                   0.182
5          C1-N2-C3-N4 -10°; N2-C1-C8-C9 114°; hydrogen bond N13-H···N2 2.18 Å  0.203